Reaction enthalpies from bond strengths (calculated, gas phase, 298.15 K, bond dissociation enthalpies in kcal/mol, from a machine-learned potential, ±0.5 kcal/mol):

CC(Br)CC[N+](=O)[O-] + OO → O=[N+]([O-])CCC(Br)CO + O: ΔH -61.9 kcal/mol
  broken: C-H in CC(Br)CC[N+](=O)[O-] 100.1, O-O in OO 50.1
  formed: C-O in O=[N+]([O-])CCC(Br)CO 93.5, H-O in O 118.6

CC(C#N)CCBr + OO → O + CC(O)(C#N)CCBr: ΔH -63.2 kcal/mol
  broken: H-C in CC(C#N)CCBr 91.4, O-O in OO 50.1
  formed: H-O in O 118.6, C-O in CC(O)(C#N)CCBr 86.1

CC(C#N)CCC#N + O → CC(O)CCC#N + C#N: ΔH 14.8 kcal/mol
  broken: C-C in CC(C#N)CCC#N 119.2, O-H in O 118.6
  formed: C-O in CC(O)CCC#N 96.7, C-H in C#N 126.3

CC(C#N)CCC=O + BrBr → O=CCBr + CC(C#N)CBr: ΔH -0.7 kcal/mol
  broken: C-C in CC(C#N)CCC=O 85.4, Br-Br in BrBr 46.0
  formed: C-Br in O=CCBr 61.3, C-Br in CC(C#N)CBr 70.8